Vibrations (calculated, gas phase, harmonic)

CC(=O)c1coc(Cl)c1C(F)(F)F, C7H4ClF3O2

Harmonic vibrations (cm^-1): 29, 74, 89, 121, 132, 162, 168, 258, 269, 314, 328, 409, 447, 525, 532, 544, 589, 596, 634, 703, 736, 759, 812, 944, 985, 1040, 1048, 1156, 1159, 1190, 1209, 1218, 1307, 1336, 1395, 1449, 1479, 1488, 1585, 1639, 1760, 3047, 3119, 3168, 3290
Zero-point energy: 271 kJ/mol
Entropy at 298.15 K (vibrations below 60 cm^-1 counted as 60): 456.4 J/(mol K)
Rotational constants (GHz): 0.983, 0.623, 0.410

CC(=O)c1conc1[C@@H](C)N(O)c1ccnc(P(C)C)c1C, C15H20N3O3P

Harmonic vibrations (cm^-1): 16, 39, 48, 54, 67, 82, 91, 133, 139, 143, 153, 167, 181, 191, 196, 213, 223, 235, 242, 258, 260, 275, 284, 295, 304, 343, 369, 384, 397, 419, 443, 513, 530, 537, 567, 581, 614, 640, 648, 679, 695, 722, 735, 761, 776, 809, 829, 832, 860, 864, 886, 905, 919, 932, 954, 967, 969, 978, 987, 1035, 1045, 1060, 1064, 1097, 1100, 1125, 1141, 1164, 1207, 1230, 1244, 1251, 1281, 1310, 1311, 1329, 1339, 1357, 1383, 1398, 1400, 1414, 1420, 1456, 1461, 1462, 1469, 1472, 1476, 1478, 1486, 1490, 1495, 1504, 1509, 1519, 1605, 1610, 1623, 1747, 3023, 3037, 3038, 3045, 3057, 3060, 3110, 3110, 3112, 3126, 3132, 3138, 3140, 3143, 3153, 3162, 3171, 3226, 3267, 3826
Zero-point energy: 879 kJ/mol
Entropy at 298.15 K (vibrations below 60 cm^-1 counted as 60): 664.1 J/(mol K)
Rotational constants (GHz): 0.378, 0.233, 0.220

CC(=O)c1conn1, C4H4N2O2

Harmonic vibrations (cm^-1): 74, 123, 177, 191, 369, 492, 527, 556, 638, 638, 702, 894, 955, 972, 1023, 1048, 1140, 1166, 1310, 1341, 1405, 1457, 1471, 1479, 1600, 1757, 3053, 3124, 3175, 3294
Zero-point energy: 216 kJ/mol
Entropy at 298.15 K (vibrations below 60 cm^-1 counted as 60): 352.9 J/(mol K)
Rotational constants (GHz): 5.022, 1.609, 1.227

CC(=O)c1csc(/N=N/c2cncc3ccccc23)n1, C14H10N4OS

Harmonic vibrations (cm^-1): 12, 40, 46, 63, 88, 126, 128, 161, 175, 185, 192, 237, 276, 329, 345, 382, 428, 465, 472, 490, 511, 532, 558, 570, 578, 617, 617, 653, 686, 690, 739, 766, 795, 802, 815, 834, 872, 881, 916, 929, 933, 973, 988, 990, 1009, 1035, 1046, 1081, 1096, 1142, 1171, 1183, 1219, 1249, 1255, 1261, 1296, 1338, 1351, 1398, 1410, 1419, 1452, 1465, 1476, 1479, 1485, 1517, 1534, 1541, 1613, 1619, 1672, 1752, 3054, 3126, 3154, 3172, 3182, 3191, 3207, 3210, 3220, 3258
Zero-point energy: 570 kJ/mol
Entropy at 298.15 K (vibrations below 60 cm^-1 counted as 60): 551.2 J/(mol K)
Rotational constants (GHz): 0.906, 0.131, 0.115

CC(=O)c1cscc1[C@@H](O)c1nnsn1, C8H7N3O2S2

Harmonic vibrations (cm^-1): 14, 27, 62, 100, 128, 150, 158, 202, 232, 258, 296, 325, 384, 437, 448, 493, 556, 582, 623, 624, 668, 696, 710, 725, 766, 783, 803, 824, 846, 878, 892, 901, 963, 1010, 1046, 1064, 1100, 1175, 1195, 1213, 1270, 1309, 1316, 1342, 1392, 1432, 1472, 1476, 1484, 1488, 1495, 1571, 1726, 3052, 3088, 3126, 3170, 3241, 3254, 3612
Zero-point energy: 393 kJ/mol
Entropy at 298.15 K (vibrations below 60 cm^-1 counted as 60): 489.3 J/(mol K)
Rotational constants (GHz): 0.793, 0.347, 0.307